## Conformers (calculated, isolated molecules, atoms numbered as in the SMILES, hydrogens last, from a machine-learned potential, ±0.1 kcal/mol)

### CCO[C@@H]1C[C@H]2CCCC[C@@H]2C[C@@H]1C(N)(F)F

conformer: shape | ΔE (kcal/mol)
1: C1-C2-O3-C4 -175°; C2-O3-C4-C5 -76°; C12-C13-C14-N15 -53°; C13-C14-N15-H39 -173°; O3 on C4 axial; C7 on C6 equatorial; C10 on C11 equatorial; C14 on C13 equatorial; C5 on C6 equatorial; C12 on C11 equatorial; hydrogen bond N15-H···O3 2.10 Å | 0.00
2: C1-C2-O3-C4 72°; C2-O3-C4-C5 -114°; C12-C13-C14-N15 -68°; C13-C14-N15-H39 26°; O3 on C4 axial; C7 on C6 equatorial; C10 on C11 equatorial; C14 on C13 equatorial; C5 on C6 equatorial; C12 on C11 equatorial | 3.60
3: C1-C2-O3-C4 179°; C2-O3-C4-C5 -92°; C12-C13-C14-N15 73°; C13-C14-N15-H39 -178°; O3 on C4 axial; C7 on C6 equatorial; C10 on C11 equatorial; C14 on C13 equatorial; C5 on C6 equatorial; C12 on C11 equatorial | 4.69
4: C1-C2-O3-C4 -176°; C2-O3-C4-C5 -127°; C12-C13-C14-N15 64°; C13-C14-N15-H39 -73°; O3 on C4 axial; C7 on C6 equatorial; C10 on C11 equatorial; C14 on C13 equatorial; C5 on C6 equatorial; C12 on C11 equatorial | 7.22

### CCO[C@@H]1C[C@H]2CCCS[C@@H]2C1

1: C1-C2-O3-C4 178°; C2-O3-C4-C5 -173°; C5 on C6 equatorial; C12 on C11 equatorial | 0.00
2: C1-C2-O3-C4 79°; C2-O3-C4-C5 -174°; C5 on C6 equatorial; C12 on C11 equatorial | 1.43
3: C1-C2-O3-C4 -70°; C2-O3-C4-C5 -152°; C5 on C6 equatorial; C12 on C11 equatorial | 1.96
4: C1-C2-O3-C4 178°; C2-O3-C4-C5 53°; C5 on C6 equatorial; C12 on C11 equatorial | 2.48

### CCO[C@@H]1C[C@H]2CCCS[C@H]2C1

1: C1-C2-O3-C4 177°; C2-O3-C4-C5 -80°; C5 on C6 axial; C12 on C11 equatorial | 0.00
2: C1-C2-O3-C4 177°; C2-O3-C4-C5 -173°; C5 on C6 axial; C12 on C11 equatorial | 0.10
3: C1-C2-O3-C4 68°; C2-O3-C4-C5 -95°; C5 on C6 axial; C12 on C11 equatorial | 1.54
4: C1-C2-O3-C4 79°; C2-O3-C4-C5 -174°; C5 on C6 axial; C12 on C11 equatorial | 1.55

### CCO[C@@H]1C[C@@H]2CCN[C@H](OC)[C@@H]21

1: C1-C2-O3-C4 178°; C2-O3-C4-C5 -85°; N9-C10-O11-C12 68°; hydrogen bond N9-H···O3 2.25 Å | 0.00
2: C1-C2-O3-C4 -179°; C2-O3-C4-C5 -70°; N9-C10-O11-C12 115° | 2.53
3: C1-C2-O3-C4 180°; C2-O3-C4-C5 -70°; N9-C10-O11-C12 69° | 2.82
4: C1-C2-O3-C4 -180°; C2-O3-C4-C5 169°; N9-C10-O11-C12 63° | 2.87
5: C1-C2-O3-C4 -177°; C2-O3-C4-C5 -176°; N9-C10-O11-C12 67°; C5 on C6 axial; O11 on C10 equatorial; C4 on C13 axial | 3.24